**Computed effects of one substituent (gas phase, 298.15 K, ±0.5 kcal/mol)**

Bond dissociation enthalpy

substituent: molecule, product, bond dissociation enthalpy (kcal/mol)
acetoxy: CC(=O)OCCc1ccncc1, [CH2]OC(C)=O + [CH2]c1ccncc1, 78.5
oxiranyl: c1cc(CCC2CO2)ccn1, [CH2]c1ccncc1 + [CH2]C1CO1, 76.7
hydroxy: OCCc1ccncc1, [CH2]O + [CH2]c1ccncc1, 76.2
4-methoxyphenyl: COc1ccc(CCc2ccncc2)cc1, [CH2]c1ccc(OC)cc1 + [CH2]c1ccncc1, 67.0
bromo: BrCCc1ccncc1, [CH2]Br + [CH2]c1ccncc1, 78.4
2-thienyl: c1csc(CCc2ccncc2)c1, [CH2]c1cccs1 + [CH2]c1ccncc1, 64.7
carboxy: O=C(O)CCc1ccncc1, [CH2]C(=O)O + [CH2]c1ccncc1, 75.1
amino: NCCc1ccncc1, [CH2]N + [CH2]c1ccncc1, 71.9

chloromethyl: O=C(O)c1ccc(CCl)s1, O=C(O)c1[c]cc(CCl)s1 + [H], 116.9
phenyl: O=C(O)c1ccc(-c2ccccc2)s1, O=C(O)c1[c]cc(-c2ccccc2)s1 + [H], 116.6
benzyl: O=C(O)c1ccc(Cc2ccccc2)s1, O=C(O)c1[c]cc(Cc2ccccc2)s1 + [H], 116.4
trifluoromethyl: O=C(O)c1ccc(C(F)(F)F)s1, O=C(O)c1[c]cc(C(F)(F)F)s1 + [H], 117.5
methoxycarbonyl: COC(=O)c1ccc(C(=O)O)s1, COC(=O)c1c[c]c(C(=O)O)s1 + [H], 117.1
cyano: N#Cc1ccc(C(=O)O)s1, N#Cc1c[c]c(C(=O)O)s1 + [H], 117.6
acetamido: CC(=O)Nc1ccc(C(=O)O)s1, CC(=O)Nc1c[c]c(C(=O)O)s1 + [H], 116.7
dimethylamino: CN(C)c1ccc(C(=O)O)s1, CN(C)c1c[c]c(C(=O)O)s1 + [H], 116.1

Deprotonation enthalpy

substituent: molecule, product, deprotonation enthalpy (kcal/mol)
fluoro: CS(=O)(=O)C(F)NC(=O)c1ccccc1, CS(=O)(=O)[C-](F)NC(=O)c1ccccc1, 358.9
dimethylamino: CN(C)C(NC(=O)c1ccccc1)S(C)(=O)=O, CN(C)[C-](NC(=O)c1ccccc1)S(C)(=O)=O, 364.4
carboxy: CS(=O)(=O)C(NC(=O)c1ccccc1)C(=O)O, CS(=O)(=O)[C-](NC(=O)c1ccccc1)C(=O)O, 337.7
methoxy: COC(NC(=O)c1ccccc1)S(C)(=O)=O, CO[C-](NC(=O)c1ccccc1)S(C)(=O)=O, 360.7
nitro: CS(=O)(=O)C(NC(=O)c1ccccc1)[N+](=O)[O-], CS(=O)(=O)[C-](NC(=O)c1ccccc1)[N+](=O)[O-], 325.1
mercapto: CS(=O)(=O)C(S)NC(=O)c1ccccc1, CS(=O)(=O)[C-](S)NC(=O)c1ccccc1, 351.7
vinyl: C=CC(NC(=O)c1ccccc1)S(C)(=O)=O, C=C[C-](NC(=O)c1ccccc1)S(C)(=O)=O, 344.6
acetamido: CC(=O)NC(NC(=O)c1ccccc1)S(C)(=O)=O, CC(=O)N[C-](NC(=O)c1ccccc1)S(C)(=O)=O, 349.8